# Vibrations, calculated (gas phase, harmonic)

## C=Cc1cccc(C(=O)OCOC)c1, C11H12O3

Frequencies (harmonic, cm-1): 25, 36, 50, 87, 105, 130, 161, 203, 218, 234, 328, 338, 416, 420, 442, 458, 481, 558, 608, 651, 678, 719, 775, 786, 835, 899, 930, 934, 951, 960, 972, 1004, 1016, 1017, 1068, 1095, 1116, 1133, 1184, 1185, 1202, 1233, 1254, 1295, 1328, 1340, 1346, 1349, 1444, 1460, 1472, 1482, 1499, 1515, 1520, 1522, 1630, 1652, 1683, 1779, 3029, 3074, 3099, 3152, 3156, 3160, 3166, 3176, 3199, 3217, 3220, 3248
Zero-point energy: 550.9 kJ/mol
Entropy at 298.15 K (vibrations below 60 cm^-1 counted as 60): 487.4 J/(mol K)
Rotational constants (GHz): 1.155, 0.394, 0.315

## O=C(O)CCO[SiH2]Oc1ccccc1, C9H12O4Si

Frequencies (harmonic, cm-1): 31, 40, 60, 65, 98, 115, 127, 170, 226, 255, 339, 381, 399, 419, 458, 501, 525, 569, 615, 621, 695, 702, 712, 731, 772, 776, 783, 830, 838, 910, 933, 953, 976, 980, 989, 1000, 1008, 1021, 1046, 1064, 1100, 1147, 1171, 1194, 1196, 1253, 1288, 1290, 1316, 1350, 1357, 1394, 1432, 1467, 1489, 1520, 1534, 1634, 1648, 1819, 2288, 2296, 3039, 3067, 3090, 3146, 3186, 3192, 3201, 3209, 3214, 3726
Zero-point energy: 526.3 kJ/mol
Entropy at 298.15 K (vibrations below 60 cm^-1 counted as 60): 495.5 J/(mol K)
Rotational constants (GHz): 0.817, 0.581, 0.414

## CC(C)(CC(=O)Nc1cc[nH]c1)c1ncncn1, C12H15N5O

Frequencies (harmonic, cm-1): 22, 29, 52, 60, 95, 111, 154, 171, 206, 234, 272, 277, 296, 315, 338, 349, 352, 363, 410, 458, 495, 530, 580, 610, 630, 631, 660, 694, 708, 723, 779, 788, 821, 837, 850, 875, 901, 928, 966, 976, 979, 986, 1012, 1016, 1044, 1045, 1079, 1086, 1131, 1153, 1164, 1179, 1187, 1230, 1241, 1268, 1290, 1311, 1320, 1352, 1362, 1397, 1420, 1427, 1427, 1464, 1478, 1485, 1486, 1498, 1506, 1514, 1525, 1580, 1606, 1616, 1631, 1733, 3034, 3047, 3067, 3112, 3123, 3124, 3131, 3144, 3184, 3190, 3244, 3278, 3314, 3576, 3703
Zero-point energy: 706.1 kJ/mol
Entropy at 298.15 K (vibrations below 60 cm^-1 counted as 60): 538.6 J/(mol K)
Rotational constants (GHz): 0.673, 0.286, 0.223

## CS[C@H]1O[C@@H]1Br, C3H5BrOS

Frequencies (harmonic, cm-1): 52, 117, 159, 178, 279, 316, 442, 699, 736, 758, 822, 946, 982, 1003, 1088, 1136, 1262, 1275, 1358, 1387, 1478, 1492, 3053, 3146, 3153, 3157, 3183
Zero-point energy: 201.3 kJ/mol
Entropy at 298.15 K (vibrations below 60 cm^-1 counted as 60): 368.2 J/(mol K)
Rotational constants (GHz): 7.484, 0.683, 0.664

## CC(=O)[C@H](C[C@H]1CCCO1)n1cccc1, C12H17NO2

Frequencies (harmonic, cm-1): 20, 38, 40, 61, 66, 89, 107, 112, 196, 204, 248, 298, 326, 375, 468, 489, 521, 570, 621, 623, 645, 664, 704, 711, 737, 830, 839, 854, 883, 885, 889, 896, 936, 957, 964, 971, 996, 1038, 1055, 1063, 1085, 1092, 1109, 1130, 1138, 1152, 1199, 1202, 1215, 1238, 1270, 1281, 1292, 1314, 1318, 1342, 1349, 1366, 1370, 1397, 1399, 1431, 1433, 1452, 1471, 1473, 1481, 1491, 1504, 1535, 1538, 1556, 1775, 3002, 3026, 3047, 3048, 3053, 3061, 3064, 3093, 3111, 3118, 3118, 3126, 3166, 3242, 3250, 3261, 3271
Zero-point energy: 720.4 kJ/mol
Entropy at 298.15 K (vibrations below 60 cm^-1 counted as 60): 518.8 J/(mol K)
Rotational constants (GHz): 0.852, 0.422, 0.335

## P/C=C/C1CCC1, C6H11P

Frequencies (harmonic, cm-1): 69, 108, 124, 185, 215, 312, 368, 425, 632, 738, 749, 789, 796, 882, 903, 918, 938, 950, 992, 993, 1040, 1102, 1109, 1174, 1204, 1228, 1257, 1258, 1263, 1284, 1284, 1325, 1372, 1482, 1492, 1517, 1667, 2395, 2419, 3054, 3055, 3062, 3069, 3114, 3117, 3120, 3133, 3134
Zero-point energy: 399.6 kJ/mol
Entropy at 298.15 K (vibrations below 60 cm^-1 counted as 60): 374.8 J/(mol K)
Rotational constants (GHz): 8.345, 0.773, 0.749